**Computed effects of one substituent (isolated molecules, 298.15 K, ±0.02 eV)**

**Bond dissociation enthalpy**

substituent	molecule	product	bond dissociation enthalpy (eV)
methoxy	COCNC(=O)NCCc1ccccc1	COCN[C]=O + [NH]CCc1ccccc1	4.169
ethyl	CCCNC(=O)NCCc1ccccc1	CCCN[C]=O + [NH]CCc1ccccc1	4.137
hydroxymethyl	O=C(NCCO)NCCc1ccccc1	O=[C]NCCO + [NH]CCc1ccccc1	4.190
isopropyl	CC(C)CNC(=O)NCCc1ccccc1	CC(C)CN[C]=O + [NH]CCc1ccccc1	4.150
methylthio	CSCNC(=O)NCCc1ccccc1	CSCN[C]=O + [NH]CCc1ccccc1	4.161
methyl	CCNC(=O)NCCc1ccccc1	CCN[C]=O + [NH]CCc1ccccc1	4.139
formyl	O=CCNC(=O)NCCc1ccccc1	O=[C]NCC=O + [NH]CCc1ccccc1	4.159
hydroxy	O=C(NCO)NCCc1ccccc1	O=[C]NCO + [NH]CCc1ccccc1	4.258
acetoxy	CC(=O)OCNC(=O)NCCc1ccccc1	CC(=O)OCN[C]=O + [NH]CCc1ccccc1	4.223
dimethylamino	CN(C)CNC(=O)NCCc1ccccc1	CN(C)CN[C]=O + [NH]CCc1ccccc1	4.234
H	CNC(=O)NCCc1ccccc1	CN[C]=O + [NH]CCc1ccccc1	4.130
methylsulfonyl	CS(=O)(=O)CNC(=O)NCCc1ccccc1	CS(=O)(=O)CN[C]=O + [NH]CCc1ccccc1	4.294
acetyl	CC(=O)CNC(=O)NCCc1ccccc1	CC(=O)CN[C]=O + [NH]CCc1ccccc1	4.183
nitro	O=C(NCCc1ccccc1)NC[N+](=O)[O-]	O=[C]NC[N+](=O)[O-] + [NH]CCc1ccccc1	4.368
tert-butyl	CC(C)(C)CNC(=O)NCCc1ccccc1	CC(C)(C)CN[C]=O + [NH]CCc1ccccc1	4.137
carbamoyl	NC(=O)CNC(=O)NCCc1ccccc1	NC(=O)CN[C]=O + [NH]CCc1ccccc1	4.265
cyclopropyl	O=C(NCCc1ccccc1)NCC1CC1	O=[C]NCC1CC1 + [NH]CCc1ccccc1	4.110
trifluoromethyl	O=C(NCCc1ccccc1)NCC(F)(F)F	O=[C]NCC(F)(F)F + [NH]CCc1ccccc1	4.240
fluoro	O=C(NCF)NCCc1ccccc1	O=[C]NCF + [NH]CCc1ccccc1	4.221
mercapto	O=C(NCS)NCCc1ccccc1	O=[C]NCS + [NH]CCc1ccccc1	4.188

**Deprotonation enthalpy**

substituent	molecule	product	deprotonation enthalpy (eV)
bromo	O=C1CCCN1Br	O=C1[CH-]CCN1Br	15.755
tert-butyl	CC(C)(C)N1CCCC1=O	CC(C)(C)N1CC[CH-]C1=O	16.266
methylthio	CSN1CCCC1=O	CSN1CC[CH-]C1=O	15.989
amino	NN1CCCC1=O	NN1CC[CH-]C1=O	16.131
chloro	O=C1CCCN1Cl	O=C1[CH-]CCN1Cl	15.768
aminomethyl	NCN1CCCC1=O	NCN1CC[CH-]C1=O	16.138
formyl	O=CN1CCCC1=O	O=CN1CC[CH-]C1=O	15.508
methoxycarbonyl	COC(=O)N1CCCC1=O	COC(=O)N1CC[CH-]C1=O	15.791
methyl	CN1CCCC1=O	CN1CC[CH-]C1=O	16.320
methylsulfonyl	CS(=O)(=O)N1CCCC1=O	CS(=O)(=O)N1CC[CH-]C1=O	15.440
H	O=C1CCCN1	O=C1[CH-]CCN1	16.345
phenyl	O=C1CCCN1c1ccccc1	O=C1[CH-]CCN1c1ccccc1	15.920
methoxy	CON1CCCC1=O	CON1CC[CH-]C1=O	15.951
isopropyl	CC(C)N1CCCC1=O	CC(C)N1CC[CH-]C1=O	16.321
ethyl	CCN1CCCC1=O	CCN1CC[CH-]C1=O	16.295
acetoxy	CC(=O)ON1CCCC1=O	CC(=O)ON1CC[CH-]C1=O	15.591
acetamido	CC(=O)NN1CCCC1=O	CC(=O)NN1CC[CH-]C1=O	15.754
vinyl	C=CN1CCCC1=O	C=CN1CC[CH-]C1=O	15.963
carboxy	O=C(O)N1CCCC1=O	O=C(O)N1CC[CH-]C1=O	15.164
hydroxy	O=C1CCCN1O	O=C1[CH-]CCN1O	15.793